# Calculated electron affinities of radicals (gas phase, 298.15 K, ±0.02 eV)

radical	anion	electron affinity (eV)
[NH]C(=O)C(Br)CO	[NH-]C(=O)C(Br)CO	3.609
NC(=O)[C](Br)CO	NC(=O)[C-](Br)CO	2.102
NC(=O)C(Br)C[O]	NC(=O)C(Br)C[O-]	3.152
NC(=O)[C](Br)C[SiH3]	NC(=O)[C-](Br)C[SiH3]	1.812
[NH]C(=O)C(Br)Cc1ccc(C(F)(F)F)cc1	[NH-]C(=O)C(Br)Cc1ccc(C(F)(F)F)cc1	3.593
NC(=O)[C](Br)Cc1ccc(C(F)(F)F)cc1	NC(=O)[C-](Br)Cc1ccc(C(F)(F)F)cc1	2.189
NCC[C](Br)C(=O)O	NCC[C-](Br)C(=O)O	2.042
NCCC(Br)C([O])=O	NCCC(Br)C(=O)[O-]	3.996